Calculated heats of reaction (gas phase, 298.15 K, from a machine-learned potential, ±0.03 eV)

reaction	ΔH (eV)
CS(=O)(=O)CNC(=O)CC(N)=O + O = CS(=O)(=O)CNC(=O)CC(=O)O + N	0.144
CS(=O)(=O)CNC(=O)CCc1ccccc1 + C = CCCc1ccccc1 + CS(=O)(=O)CNC=O	0.527
CS(=O)(=O)CNC(=O)CCl + C = CCCl + CS(=O)(=O)CNC=O	0.279
CS(=O)(=O)CNC(=O)CF + ClCl = CS(=O)(=O)C(Cl)NC(=O)CF + Cl	-1.057
CS(=O)(=O)CNC(=O)CN[N+](=O)[O-] + ClCl = CS(=O)(=O)C(Cl)NC(=O)CN[N+](=O)[O-] + Cl	-1.001
CS(=O)(=O)CNC(=O)CS + O = CS(=O)(=O)CN + O=C(O)CS	0.333